Calculated dissociation curves of C=CN(C)CBr and Br, N···Br (isolated molecules, molecules kept rigid in the shapes that they have in contact, zero with the same shapes far apart, machine-learned potential, ±0.4 kJ/mol)

{"distance_angstrom": 2.92, "interaction_energy_kj_per_mol": -8.5}
{"distance_angstrom": 3.12, "interaction_energy_kj_per_mol": -21.1}
{"distance_angstrom": 3.32, "interaction_energy_kj_per_mol": -24.0}
{"distance_angstrom": 3.52, "interaction_energy_kj_per_mol": -22.4}
{"distance_angstrom": 3.72, "interaction_energy_kj_per_mol": -19.2}
{"distance_angstrom": 4.02, "interaction_energy_kj_per_mol": -14.0}
{"distance_angstrom": 4.32, "interaction_energy_kj_per_mol": -9.8}
{"distance_angstrom": 4.82, "interaction_energy_kj_per_mol": -5.1}
{"distance_angstrom": 5.32, "interaction_energy_kj_per_mol": -2.6}
{"distance_angstrom": 6.32, "interaction_energy_kj_per_mol": -0.7}
{"distance_angstrom": 7.32, "interaction_energy_kj_per_mol": -0.2}
{"distance_angstrom": 9.32, "interaction_energy_kj_per_mol": 0.0}